**Geometry and vibrations of CN([C@@H]1CS[C@H]2CNCCCO[C@@H]21)S(=O)(=O)[C@H]1CCCNC1, C14H27N3O3S2, calculated (gas phase, Å, at the energy minimum)**

Vibrational wavenumbers, cm⁻¹: 23, 28, 40, 58, 59, 72, 90, 116, 142, 170, 201, 207, 222, 236, 242, 250, 260, 277, 289, 303, 313, 339, 359, 364, 370, 396, 436, 450, 455, 478, 485, 497, 521, 536, 573, 608, 628, 691, 708, 767, 780, 798, 803, 834, 856, 859, 874, 897, 899, 914, 929, 935, 950, 968, 978, 1015, 1030, 1047, 1052, 1055, 1067, 1086, 1112, 1120, 1133, 1138, 1155, 1158, 1166, 1170, 1174, 1179, 1196, 1212, 1223, 1230, 1234, 1256, 1270, 1281, 1290, 1300, 1307, 1309, 1320, 1327, 1344, 1347, 1362, 1365, 1377, 1380, 1385, 1388, 1394, 1398, 1402, 1406, 1425, 1428, 1467, 1469, 1483, 1486, 1492, 1492, 1494, 1496, 1500, 1507, 1510, 1510, 1518, 1529, 3004, 3014, 3018, 3019, 3023, 3028, 3030, 3032, 3041, 3042, 3048, 3057, 3059, 3070, 3073, 3079, 3082, 3095, 3098, 3104, 3109, 3118, 3122, 3129, 3134, 3506, 3557
Zero-point energy: 1120 kJ/mol
Entropy at 298.15 K (vibrations below 60 cm^-1 counted as 60): 641.1 J/(mol K)
Rotational constants (GHz): 0.514, 0.142, 0.122

49
C14H27N3O3S2
H 2.7118 1.1564 1.4398
H 3.5543 -2.7617 1.9636
H -4.6030 2.1402 -0.5937
H -2.9592 0.9095 0.5338
H 4.3706 -1.6627 -0.7638
H 1.6693 -2.7644 0.1430
H -0.6563 -0.8886 1.1588
H -6.1333 1.2436 -2.1163
C -4.2238 1.1246 -3.1337
C 0.0128 -0.0432 1.2908
H -0.8945 1.5078 2.5053
H -4.1398 2.2133 -3.2026
H 0.0270 2.7769 -0.6092
H 5.1899 -2.8302 1.3560
C -0.2700 0.6272 2.6374
H -2.1219 2.0102 -1.5206
C 4.2602 -2.2591 1.2975
H 1.5255 1.8703 -0.3701
H 3.2109 -1.0992 3.4243
C 2.3620 0.3711 2.1117
H -2.9090 -0.5722 -2.9399
H -4.6347 0.7733 -4.0816
O 1.9477 -0.7238 0.0119
N -4.6429 1.1309 -0.6721
O -0.9560 -1.2256 -1.0282
H 2.0638 -2.1086 -1.4428
S 1.3184 1.1031 3.4069
H 0.6319 2.5202 1.0305
C -5.1626 0.7663 -1.9867
C 2.3009 -2.0407 -0.3818
H -5.3316 -0.3141 -1.9806
C 1.4633 -0.5741 1.3206
H 4.7857 -0.2830 1.0959
C -2.8414 0.5186 -2.9090
H 3.9595 -3.3485 -0.5229
C -2.3162 0.9332 -1.5354
H 4.0996 0.4058 3.3611
H -2.1422 0.8266 -3.6845
C 3.7688 -2.3382 -0.1496
C 0.5378 2.0720 0.0427
H 1.4423 -1.5379 1.8427
S -0.7302 0.1720 -1.2557
H -3.4134 -0.5169 -0.3977
H -0.7810 -0.0602 3.3072
C 3.5702 -0.3242 2.7443
N 4.5215 -0.9239 1.8298
O 0.1342 0.6065 -2.3090
C -3.3198 0.5704 -0.4366
N -0.2573 0.8509 0.1685